**Calculated isomers (isolated molecules, 298.15 K, machine-learned potential, ±0.2 kcal/mol)**

C7H12O2S:

| isomer | ΔH relative to the lowest isomer listed (kcal/mol) |
| --- | --- |
| C=C[C@H](S)OC/C=C\CO | 1.7 |
| C=C[C@H](S)OC/C=C/CO | 0.0 |

C4H6ClNO:

| isomer | ΔH relative to the lowest isomer listed (kcal/mol) |
| --- | --- |
| O=C1C[C@H](Cl)CN1 | 0.0 |
| O=C1CCCN1Cl | 28.0 |

C7H11NO2S:

| isomer | ΔH relative to the lowest isomer listed (kcal/mol) |
| --- | --- |
| C=C(C)[C@H]1NC(=O)[C@H]1[S@@](C)=O | 3.7 |
| C=C(C)[C@H]1NC(=O)[C@@H]1[S@](C)=O | 0.7 |
| C=C(C)[C@H]1NC(=O)[C@H]1[S@](C)=O | 0.9 |
| C=C(C)[C@H]1NC(=O)[C@@H]1[S@@](C)=O | 0.0 |

C12H16N6O4S:

| isomer | ΔH relative to the lowest isomer listed (kcal/mol) |
| --- | --- |
| OCCO[C@]1(Oc2ncn[nH]2)Cc2ncnnc2SC[C@H]1CO | 2.4 |
| OCCO[C@]1(Oc2ncn[nH]2)Cc2ncnnc2SC[C@@H]1CO | 0.0 |

C12H21NO3:

| isomer | ΔH relative to the lowest isomer listed (kcal/mol) |
| --- | --- |
| CCO[C@]12CC[C@@H](/C=N/O)C[C@@H]1CCCO2 | 1.2 |
| CCO[C@]12CC[C@H](/C=N\O)C[C@@H]1CCCO2 | 0.0 |
| CCO[C@]12CC[C@@H](/C=N/O)C[C@H]1CCCO2 | 0.7 |
| CCO[C@]12CC[C@H](/C=N\O)C[C@H]1CCCO2 | 4.5 |

C9H15F2N:

| isomer | ΔH relative to the lowest isomer listed (kcal/mol) |
| --- | --- |
| C=C[C@H](CN)C[C@H](C=C)C(F)F | 1.0 |
| C=C[C@H](CN)C[C@@H](C=C)C(F)F | 0.0 |